## Calculated conformers (isolated molecules, atoms numbered as in the SMILES, hydrogens last, from a machine-learned potential, ±0.004 eV)

### CCC/C(=N\CC)OC

conformer: shape | ΔE (eV)
1: C1-C2-C3-C4 178°; C2-C3-C4-N5 92°; C4-N5-C6-C7 97°; C3-C4-O8-C9 177° | 0.000
2: C1-C2-C3-C4 -65°; C2-C3-C4-N5 108°; C4-N5-C6-C7 94°; C3-C4-O8-C9 178° | 0.001
3: C1-C2-C3-C4 -63°; C2-C3-C4-N5 111°; C4-N5-C6-C7 -178°; C3-C4-O8-C9 178° | 0.008
4: C1-C2-C3-C4 61°; C2-C3-C4-N5 -130°; C4-N5-C6-C7 94°; C3-C4-O8-C9 178° | 0.010
5: C1-C2-C3-C4 180°; C2-C3-C4-N5 94°; C4-N5-C6-C7 -173°; C3-C4-O8-C9 177° | 0.011

### CNc1c(N)c(C(C)C)nc(C)c1S(C)(=O)=O

1: C1-N2-C3-C4 72°; C3-C4-N5-H22 152°; C4-C6-C7-C8 88°; C11-C13-S14-C15 -79°; hydrogen bond N2-H···O16 1.87 Å | 0.000
2: C1-N2-C3-C4 -73°; C3-C4-N5-H22 -28°; C4-C6-C7-C8 -160°; C11-C13-S14-C15 82°; hydrogen bond N2-H···O16 1.88 Å | 0.005
3: C1-N2-C3-C4 71°; C3-C4-N5-H22 152°; C4-C6-C7-C8 88°; C11-C13-S14-C15 81°; hydrogen bond N2-H···O17 1.91 Å | 0.013
4: C1-N2-C3-C4 61°; C3-C4-N5-H22 154°; C4-C6-C7-C8 87°; C11-C13-S14-C15 -95°; hydrogen bond N2-H···O17 1.89 Å | 0.057
5: C1-N2-C3-C4 80°; C3-C4-N5-H22 -142°; C4-C6-C7-C8 154°; C11-C13-S14-C15 66°; hydrogen bond N2-H···O17 1.88 Å | 0.114

### C[C@@H]1CCC[C@@]1(N)/C=N\O

1: C5-C6-N7-H21 -177°; C5-C6-C8-N9 -67°; C8-N9-O10-H24 180°; hydrogen bond N7-H···O10 2.24 Å | 0.000
2: C5-C6-N7-H21 59°; C5-C6-C8-N9 -160°; C8-N9-O10-H24 179°; hydrogen bond N7-H···O10 2.12 Å | 0.046
3: C5-C6-N7-H21 58°; C5-C6-C8-N9 53°; C8-N9-O10-H24 180° | 0.057
4: C5-C6-N7-H21 64°; C5-C6-C8-N9 -68°; C8-N9-O10-H24 -179°; hydrogen bond N7-H···O10 2.19 Å | 0.070
5: C5-C6-N7-H21 172°; C5-C6-C8-N9 179°; C8-N9-O10-H24 -180°; hydrogen bond N7-H···O10 2.26 Å | 0.072

### C[C@@H]1CCC[C@]1(N)/C=N/O

1: C5-C6-N7-H21 -67°; C5-C6-C8-N9 127°; C8-N9-O10-H24 180° | 0.000
2: C5-C6-N7-H21 -60°; C5-C6-C8-N9 -3°; C8-N9-O10-H24 -179° | 0.002
3: C5-C6-N7-H21 -176°; C5-C6-C8-N9 128°; C8-N9-O10-H24 180° | 0.004
4: C5-C6-N7-H21 175°; C5-C6-C8-N9 5°; C8-N9-O10-H24 180° | 0.018
5: C5-C6-N7-H21 175°; C5-C6-C8-N9 -16°; C8-N9-O10-H24 -178° | 0.058

### CN(CCN)C(=O)CO

1: C1-N2-C3-C4 64°; N2-C3-C4-N5 48°; C3-C4-N5-H17 54°; C1-N2-C6-O7 -167°; N2-C6-C8-O9 177°; hydrogen bond O9-H···O7 1.94 Å | 0.000
2: C1-N2-C3-C4 66°; N2-C3-C4-N5 63°; C3-C4-N5-H17 80°; C1-N2-C6-O7 4°; N2-C6-C8-O9 -175°; hydrogen bond O9-H···O7 1.93 Å | 0.062
3: C1-N2-C3-C4 83°; N2-C3-C4-N5 179°; C3-C4-N5-H17 57°; C1-N2-C6-O7 -172°; N2-C6-C8-O9 -180°; hydrogen bond O9-H···O7 1.94 Å | 0.065
4: C1-N2-C3-C4 79°; N2-C3-C4-N5 -179°; C3-C4-N5-H17 -169°; C1-N2-C6-O7 2°; N2-C6-C8-O9 178°; hydrogen bond O9-H···O7 1.93 Å | 0.072
5: C1-N2-C3-C4 109°; N2-C3-C4-N5 -59°; C3-C4-N5-H17 62°; C1-N2-C6-O7 174°; N2-C6-C8-O9 180°; hydrogen bond O9-H···O7 1.94 Å | 0.077

### CS[C@@H]1N[C@@H]2[C@@H](C(=O)c3ncco3)OC[C@@]2(CCl)C[C@H]1NO

1: C1-S2-C3-N4 62°; C5-C6-C7-O8 103°; C6-C7-C9-N10 5°; C15-C16-C17-Cl18 75°; C19-C20-N21-O22 -74°; S2 on C3 equatorial; C6 on C5 equatorial; C15 on C16 equatorial; C17 on C16 axial; N21 on C20 equatorial; hydrogen bond N4-H···N10 2.22 Å | 0.000
2: C1-S2-C3-N4 -73°; C5-C6-C7-O8 106°; C6-C7-C9-N10 7°; C15-C16-C17-Cl18 76°; C19-C20-N21-O22 -67°; S2 on C3 equatorial; C6 on C5 equatorial; C15 on C16 equatorial; C17 on C16 axial; N21 on C20 equatorial; hydrogen bond N4-H···N10 2.17 Å | 0.219
3: C1-S2-C3-N4 58°; C5-C6-C7-O8 -2°; C6-C7-C9-N10 15°; C15-C16-C17-Cl18 -32°; C19-C20-N21-O22 69°; S2 on C3 equatorial; C6 on C5 equatorial; C15 on C16 equatorial; C17 on C16 axial; N21 on C20 equatorial | 0.223
4: C1-S2-C3-N4 -70°; C5-C6-C7-O8 12°; C6-C7-C9-N10 -173°; C15-C16-C17-Cl18 73°; C19-C20-N21-O22 -71°; S2 on C3 equatorial; C6 on C5 equatorial; C15 on C16 equatorial; C17 on C16 axial; N21 on C20 equatorial | 0.239
5: C1-S2-C3-N4 58°; C5-C6-C7-O8 3°; C6-C7-C9-N10 13°; C15-C16-C17-Cl18 -169°; C19-C20-N21-O22 69°; S2 on C3 equatorial; C6 on C5 equatorial; C15 on C16 equatorial; C17 on C16 axial; N21 on C20 equatorial | 0.291